**Bond strengths, computed (gas phase, 298.15 K, some bonds left out, machine-learned potential, ±0.5 kcal/mol)**

C=Cc1cccc(C(=O)CC(=O)O)c1:

bond	radicals formed	bond dissociation enthalpy (kcal/mol)
C-C	vinyl radical ([CH]=C) + O=C(O)CC(=O)c1c[c]ccc1	116.3
C-H	C=Cc1[c]ccc(C(=O)CC(=O)O)c1 + hydrogen atom ([H])	113.2
C-H	C=Cc1c[c]cc(C(=O)CC(=O)O)c1 + hydrogen atom ([H])	112.9
C-H	C=Cc1cc[c]c(C(=O)CC(=O)O)c1 + hydrogen atom ([H])	112.5
C-H	C=Cc1[c]c(C(=O)CC(=O)O)ccc1 + hydrogen atom ([H])	111.4
C-H	[CH]=Cc1cccc(C(=O)CC(=O)O)c1 + hydrogen atom ([H])	111.2
O-H	C=Cc1cccc(C(=O)CC([O])=O)c1 + hydrogen atom ([H])	110.4
C-O	C=Cc1cccc(C(=O)C[C]=O)c1 + hydroxyl radical ([OH])	109.6
C-H	C=[C]c1cccc(C(=O)CC(=O)O)c1 + hydrogen atom ([H])	103.8
C-C	C=Cc1c[c]ccc1 + O=[C]CC(=O)O	99.4
C-H	C=Cc1cccc(C(=O)[CH]C(=O)O)c1 + hydrogen atom ([H])	91.3
C-C	[CH2]C(=O)c1cccc(C=C)c1 + O=[C]O	85.5
C-C	C=Cc1cccc([C]=O)c1 + [CH2]C(=O)O	78.7

COC(=S)CCCl:

bond	radicals formed	bond dissociation enthalpy (kcal/mol)
C-H	[CH2]OC(=S)CCCl + hydrogen atom ([H])	99.7
C-H	COC(=S)C[CH]Cl + hydrogen atom ([H])	98.3
C-O	methoxy radical (C[O]) + S=[C]CCCl	95.1
C-C	CO[C]=S + [CH2]CCl	89.0
C-H	COC(=S)[CH]CCl + hydrogen atom ([H])	88.9
C-Cl	[CH2]CC(=S)OC + chlorine atom ([Cl])	85.0
C-C	[CH2]C(=S)OC + [CH2]Cl	77.7
C-O	methyl radical ([CH3]) + [O]C(=S)CCCl	63.6

CC(=[N+]=[N-])C(C)(C)C:

bond	radicals formed	bond dissociation enthalpy (kcal/mol)
C-H	[CH2]C(C)(C)C(C)=[N+]=[N-] + hydrogen atom ([H])	101.7
C-C	methyl radical ([CH3]) + CC(C)(C)[C]=[N+]=[N-]	84.8
C-H	[CH2]C(=[N+]=[N-])C(C)(C)C + hydrogen atom ([H])	72.3
C-C	C[C](C)C(C)=[N+]=[N-] + methyl radical ([CH3])	60.3

Cc1cccc(OCN)c1:

bond	radicals formed	bond dissociation enthalpy (kcal/mol)
C-H	Cc1[c]ccc(OCN)c1 + hydrogen atom ([H])	113.5
C-H	Cc1c[c]cc(OCN)c1 + hydrogen atom ([H])	112.3
C-H	Cc1cc[c]c(OCN)c1 + hydrogen atom ([H])	111.9
C-H	Cc1[c]c(OCN)ccc1 + hydrogen atom ([H])	111.6
C-C	methyl radical ([CH3]) + NCOc1c[c]ccc1	103.0
N-H	Cc1cccc(OC[NH])c1 + hydrogen atom ([H])	102.6
C-O	Cc1c[c]ccc1 + NC[O]	101.1
C-H	Cc1cccc(O[CH]N)c1 + hydrogen atom ([H])	95.4
C-H	[CH2]c1cccc(OCN)c1 + hydrogen atom ([H])	89.5
C-N	[CH2]Oc1cccc(C)c1 + amino radical ([NH2])	89.1
C-O	Cc1cccc([O])c1 + [CH2]N	64.5

NC(=O)C1CC(C(=O)O)CCC1=O:

bond	radicals formed	bond dissociation enthalpy (kcal/mol)
N-H	[NH]C(=O)C1CC(C(=O)O)CCC1=O + hydrogen atom ([H])	113.5
O-H	NC(=O)C1CC(C([O])=O)CCC1=O + hydrogen atom ([H])	109.7
C-O	NC(=O)C1CC([C]=O)CCC1=O + hydroxyl radical ([OH])	109.4
C-N	amino radical ([NH2]) + O=[C]C1CC(C(=O)O)CCC1=O	102.4
C-H	NC(=O)C1CC(C(=O)O)[CH]CC1=O + hydrogen atom ([H])	99.8
C-H	NC(=O)C1[CH]C(C(=O)O)CCC1=O + hydrogen atom ([H])	99.7
C-H	NC(=O)C1C[C](C(=O)O)CCC1=O + hydrogen atom ([H])	92.4
C-C	NC(=O)C1C[CH]CCC1=O + O=[C]O	91.6
C-H	NC(=O)C1CC(C(=O)O)C[CH]C1=O + hydrogen atom ([H])	89.9
C-H	NC(=O)[C]1CC(C(=O)O)CCC1=O + hydrogen atom ([H])	87.0
C-C	N[C]=O + O=C1[CH]CC(C(=O)O)CC1	79.3

CCNC(=O)NCC1CC1:

bond	radicals formed	bond dissociation enthalpy (kcal/mol)
C-H	CCNC(=O)NCC1[CH]C1 + hydrogen atom ([H])	109.1
C-H	CCNC(=O)NC[C]1CC1 + hydrogen atom ([H])	106.2
C-H	[CH2]CNC(=O)NCC1CC1 + hydrogen atom ([H])	102.1
N-H	CCNC(=O)[N]CC1CC1 + hydrogen atom ([H])	101.2
N-H	CC[N]C(=O)NCC1CC1 + hydrogen atom ([H])	101.2
C-N	CCN[C]=O + [NH]CC1CC1	93.6
C-H	C[CH]NC(=O)NCC1CC1 + hydrogen atom ([H])	93.6
C-N	CC[NH] + O=[C]NCC1CC1	93.4
C-H	CCNC(=O)N[CH]C1CC1 + hydrogen atom ([H])	92.8
C-C	[CH2]NC(=O)NCC + [CH]1CC1	92.3
C-N	ethyl radical ([CH2]C) + [NH]C(=O)NCC1CC1	89.8
C-N	CCNC([NH])=O + [CH2]C1CC1	87.6
C-C	methyl radical ([CH3]) + [CH2]NC(=O)NCC1CC1	83.5

COCC(CBr)OC(C)=O:

bond	radicals formed	bond dissociation enthalpy (kcal/mol)
C-O	COCC([O])CBr + acetyl radical (C[C]=O)	100.7
C-H	COCC([CH]Br)OC(C)=O + hydrogen atom ([H])	100.2
C-H	[CH2]C(=O)OC(CBr)COC + hydrogen atom ([H])	98.6
C-H	[CH2]OCC(CBr)OC(C)=O + hydrogen atom ([H])	97.0
C-H	COC[C](CBr)OC(C)=O + hydrogen atom ([H])	96.5
C-H	CO[CH]C(CBr)OC(C)=O + hydrogen atom ([H])	95.3
C-C	COCC(CBr)O[C]=O + methyl radical ([CH3])	95.2
C-C	COC[CH]OC(C)=O + [CH2]Br	89.9
C-O	methoxy radical (C[O]) + [CH2]C(CBr)OC(C)=O	86.9
C-O	COC[CH]CBr + CC([O])=O	86.3
C-O	methyl radical ([CH3]) + CC(=O)OC(C[O])CBr	84.2
C-C	[CH2]OC + CC(=O)O[CH]CBr	82.7
C-Br	[CH2]C(COC)OC(C)=O + bromine atom ([Br])	72.1

O=Cc1ccnc(C=O)n1:

bond	radicals formed	bond dissociation enthalpy (kcal/mol)
C-H	O=Cc1[c]cnc(C=O)n1 + hydrogen atom ([H])	116.7
C-H	O=Cc1c[c]nc(C=O)n1 + hydrogen atom ([H])	107.9
C-H	O=[C]c1ccnc(C=O)n1 + hydrogen atom ([H])	94.3
C-H	O=[C]c1nccc(C=O)n1 + hydrogen atom ([H])	91.7
C-C	formyl radical ([CH]=O) + O=Cc1n[c]ccn1	91.6
C-C	O=Cc1ccn[c]n1 + formyl radical ([CH]=O)	91.4